## Geometry, computed (isolated molecules, Å, at the energy minimum)

44
C13H23N3O4S
H 3.902 -3.822 -0.424
H 1.519 2.641 1.321
H 1.435 1.170 2.277
O -3.079 4.115 1.407
H 0.866 -2.159 1.617
C 0.246 1.070 0.456
H 2.731 -5.845 0.122
H -0.176 2.409 3.503
H -0.589 3.408 2.106
C -0.346 2.390 2.428
S 0.295 -3.245 -2.628
H 2.844 -2.017 -1.348
H 0.315 -3.049 -0.297
H 0.728 1.335 -4.416
H -2.317 1.793 2.335
C -1.278 1.185 0.663
N -1.401 1.431 2.099
H -0.627 -0.957 -1.164
H -1.688 2.051 -1.261
N 2.264 -2.615 -0.783
C 0.853 1.846 1.650
H 0.366 -0.712 2.492
C 2.821 -3.847 -0.468
H 0.998 -2.429 -3.422
H 1.094 -5.070 -0.233
C 2.167 -4.976 -0.177
H 0.517 1.569 -0.476
C 0.282 -1.243 1.547
N -3.968 3.238 0.750
H -1.385 3.251 0.007
C 0.441 0.359 -2.870
C -1.873 2.303 -0.217
C 0.775 -0.373 0.392
H -4.008 1.727 -0.512
O -0.746 0.547 -2.852
H -3.684 4.686 1.883
H -0.770 -1.507 1.428
H 1.865 -0.318 0.448
C 0.438 -1.027 -0.947
O 1.276 0.833 -3.803
H -1.791 0.252 0.414
O 1.161 -0.328 -1.991
C -3.345 2.420 -0.008
C 0.867 -2.488 -1.050

Structure: C=CN[C@H](S)[C@H](OC(=O)O)[C@H](C)[C@@H]1CCN[C@H]1C/C=N\O

44
C13H23N3O4S
C -1.018 -1.304 -1.237
H 0.511 -1.208 1.616
C 0.168 0.458 0.259
H 0.465 -0.262 -3.127
H -2.836 -1.796 -3.443
O 0.137 -3.736 -1.101
H -0.655 1.164 0.135
H -0.156 1.197 -2.344
N 4.482 1.232 1.889
S -3.562 -1.615 -2.333
H -2.142 0.318 -2.066
C 3.905 1.360 0.761
C 2.735 0.501 0.431
O -1.261 -2.227 -0.158
C 1.424 1.312 0.496
H 2.697 -0.329 1.137
H -1.041 -0.432 1.847
H -0.483 -4.950 0.746
C 0.003 -0.242 1.619
N 1.144 1.838 1.826
H 2.874 0.084 -0.569
H -0.055 1.074 3.376
H 4.241 2.124 0.062
H 1.464 0.202 3.173
H -2.941 -0.834 0.498
C 0.227 -0.448 -0.969
N -2.879 -0.116 -0.204
H -0.812 -1.891 -2.130
H -5.003 2.405 -0.978
H 1.031 -1.178 -0.830
H -4.234 1.035 0.845
C -3.854 0.871 -0.155
H 5.887 1.950 2.882
O -0.957 -4.116 0.834
C -0.621 -3.388 -0.236
C 0.657 0.711 2.637
H 1.482 2.142 -0.212
C -2.330 -0.554 -1.442
H 1.963 2.263 2.241
H 1.539 0.773 -2.198
C -4.288 1.623 -1.172
C 0.534 0.359 -2.233
O 5.526 2.163 2.019
H -3.970 1.470 -2.191

Structure: C=CN[C@H](S)[C@H](OC(=O)O)[C@@H](C)[C@H]1CCN[C@H]1C/C=N/O

39
C11H20N4O4
H 1.337 -2.044 0.035
H -0.590 2.365 2.470
C -2.055 2.717 -1.666
H -1.275 0.251 0.955
H -1.548 3.542 -1.173
C -0.857 -1.179 -3.029
O 0.475 2.293 -2.183
C -0.397 -0.494 -4.086
H -3.080 2.632 -1.322
N 0.976 -1.484 2.504
C 2.181 -1.107 1.753
N -0.429 -1.073 -1.722
H 1.919 -0.983 -2.514
H 1.175 -1.689 3.472
C -0.141 1.384 -1.693
C 1.713 -1.057 0.323
H 2.930 -1.882 1.907
H -2.194 -0.551 3.118
N -0.548 -0.456 0.996
H -1.595 -2.175 2.711
H 0.368 0.265 -4.014
N 0.218 0.718 2.948
C 0.420 0.015 -1.311
H -1.622 -1.932 -3.167
C -0.171 -0.610 2.396
H -2.022 2.869 -2.742
O -1.431 1.472 -1.330
H -0.793 -0.714 -5.065
C -1.336 -1.218 3.155
H -1.076 -1.366 -1.008
O 2.652 -0.575 -0.611
H 2.602 -0.139 2.038
C 0.596 -0.043 0.213
C 1.890 -0.189 -1.769
H 1.013 0.919 0.536
H -1.065 -1.370 4.201
H 2.325 0.722 -2.170
H 0.372 0.586 3.944
O -0.937 1.580 2.899

Structure: C=CN[C@]1(C(=O)OC)CO[C@H]2CN[C@@](C)(NO)N[C@@H]21

33
C11H20N2
C 0.174 1.390 2.055
H -0.880 1.795 -1.989
C 0.332 -0.108 1.886
C 1.670 0.814 -1.981
H 0.638 -1.406 3.644
H 1.348 -0.311 1.535
C -0.147 0.642 -0.334
H -0.953 -3.107 2.146
C -0.073 -1.211 2.843
C -0.172 -2.402 1.860
H -1.610 -0.109 1.017
N 1.078 0.129 -0.938
H 1.048 -0.876 -1.043
H 1.120 2.300 0.296
C -1.228 0.965 -1.368
N -0.438 -1.818 0.509
H -2.111 1.328 -0.836
H 0.970 1.857 2.632
H -0.594 2.658 0.428
H -2.357 0.080 -2.986
H -1.268 -2.228 0.107
H -1.046 -0.991 3.289
C -0.587 -0.384 0.716
H 0.772 -2.946 1.832
H 2.475 -0.802 -3.088
H -0.774 1.618 2.548
H -0.733 -0.576 -2.807
C 2.365 0.270 -2.989
C -1.601 -0.211 -2.259
H 1.577 1.892 -1.916
H -2.007 -1.038 -1.676
H 2.859 0.902 -3.709
C 0.155 1.880 0.576

Structure: C=CN[C@]1(CC)CC[C@H]2CCN[C@@H]21

33
C11H20N2
C -2.925 -0.964 -0.623
H -3.311 1.190 -0.656
H 0.907 -1.167 -1.525
H 0.942 -1.865 0.074
H 1.462 1.248 -1.669
H 3.224 -1.790 -0.977
H 3.167 -0.885 0.526
C 1.267 -1.000 -0.507
H -1.046 2.682 -0.745
H 1.283 2.309 -0.280
H -0.018 -0.976 2.317
H 1.478 -1.363 4.179
C 0.903 -0.411 2.399
C 1.737 -0.644 3.419
C 0.585 0.248 0.064
C 2.787 -0.917 -0.495
C -0.581 1.939 -1.395
H 2.670 -0.106 3.522
N 1.061 0.557 1.417
H -1.310 0.863 0.784
H -3.332 0.445 -2.261
H -0.506 2.363 -2.394
H -1.875 -1.371 1.110
H -2.989 -1.742 -1.384
C -0.949 0.127 0.048
H -0.926 -0.061 -2.061
C -2.846 0.430 -1.287
N -1.659 -1.141 0.151
H 3.152 -0.034 -1.021
H -3.801 -1.060 0.019
C -1.344 0.632 -1.322
H 1.988 0.957 1.416
C 0.802 1.508 -0.841

Structure: C=CN[C@]1(CC)CC[C@@H]2CCN[C@H]21

33
C11H20N2
C 0.596 -0.907 -0.535
N -0.749 0.774 0.558
H 2.254 1.209 -0.925
H -1.836 -0.440 -2.012
H 1.069 -0.993 -2.652
C -1.031 1.878 1.338
C 0.632 0.427 0.252
C 1.181 1.389 -0.808
H -1.303 -0.053 0.742
H -2.809 1.224 2.284
H -0.559 1.452 -2.074
H -0.482 -3.163 -1.828
C 0.320 -0.522 -2.013
N -0.485 -1.824 -0.157
C -2.091 2.021 2.144
C -1.050 -1.137 -2.308
H 1.581 -1.375 -0.436
H 1.575 1.368 1.932
H 0.946 1.348 -2.986
H -2.082 -2.725 -1.204
H 1.054 2.435 -0.528
H -2.261 2.955 2.654
C 0.435 1.007 -2.087
H -0.163 -2.560 0.454
C 1.522 0.367 1.496
C -1.077 -2.350 -1.393
C 1.040 -0.615 2.554
H 2.538 0.112 1.182
H 0.021 -0.385 2.862
H 1.675 -0.575 3.438
H -0.332 2.698 1.225
H -1.188 -1.396 -3.356
H 1.059 -1.641 2.184

Structure: C=CN[C@]1(CC)CC[C@@H]2CCN[C@@H]21